## Computed vibrations of O=C(N[C@H]1C[C@H]2NCN[C@H]3CCC[C@]23C1)n1cccn1, C14H21N5O (gas phase, harmonic)

Vibrational wavenumbers, cm⁻¹: 32, 51, 62, 96, 121, 130, 158, 177, 185, 218, 224, 257, 330, 347, 366, 397, 412, 452, 478, 518, 527, 541, 576, 600, 610, 617, 659, 660, 709, 769, 770, 781, 790, 825, 838, 866, 874, 882, 894, 896, 913, 914, 931, 942, 970, 976, 1010, 1011, 1019, 1027, 1056, 1058, 1063, 1089, 1094, 1116, 1118, 1155, 1165, 1181, 1193, 1220, 1225, 1230, 1243, 1246, 1247, 1268, 1281, 1292, 1300, 1310, 1315, 1324, 1327, 1334, 1340, 1365, 1372, 1378, 1396, 1413, 1429, 1433, 1460, 1464, 1490, 1493, 1500, 1505, 1510, 1522, 1553, 1564, 1585, 1784, 2869, 2945, 3025, 3039, 3054, 3063, 3066, 3068, 3078, 3085, 3097, 3102, 3116, 3120, 3126, 3253, 3276, 3295, 3501, 3505, 3605
Zero-point energy: 224.0 kcal/mol
Entropy at 298.15 K (vibrations below 60 cm^-1 counted as 60): 536.4 J/(mol K)
Rotational constants (GHz): 0.810, 0.185, 0.172